Reaction enthalpies from bond strengths, computed (gas phase, 298.15 K, bond dissociation enthalpies in kJ/mol, ±1.8 kJ/mol):

CC(O)=CCl + water (O) → CC(O)=C(O)Cl + hydrogen ([H][H]); broken C-H in CC(O)=CCl 477.4, O-H in water (O) 496.4; formed C-O in CC(O)=C(O)Cl 450.1, H-H in hydrogen ([H][H]) 435.4; ΔH 973.8 - 885.5 = 88.3 kJ/mol